Relaxed molecules, calculated positions (nm). Atoms in no particular order

atom x y z
C1 -0.0466 0.3213 0.0921
C2 -0.2817 -0.1950 0.0961
H3 -0.0197 0.3291 -0.0127
H4 -0.1154 -0.3391 -0.0484
H5 -0.3360 -0.2714 0.0406
H6 0.3312 0.2299 -0.0417
H7 -0.2045 -0.0950 -0.0776
H8 -0.3509 -0.1145 0.1204
H9 -0.0267 -0.1940 -0.2249
H10 -0.0066 -0.2701 0.0709
C11 0.2716 0.1419 -0.0607
C12 -0.1667 -0.1420 0.0132
C13 0.1681 0.1460 -0.1533
C14 0.0908 0.0325 -0.1770
C15 0.1157 -0.0865 -0.1089
C16 0.2975 0.0234 0.0077
H17 0.3782 0.0191 0.0796
C18 -0.1241 0.0874 0.0605
C19 0.0319 -0.2093 -0.1340
H20 0.0670 0.1428 0.1322
O21 -0.0984 -0.0405 0.0902
H22 0.0981 -0.2939 -0.1533
H23 0.2415 -0.1813 0.0371
O24 -0.2060 0.1243 -0.0201
H25 0.0100 0.0367 -0.2489
C26 -0.0355 0.1788 0.1409
C27 0.2203 -0.0896 -0.0165
H28 0.1474 0.2372 -0.2076
H29 -0.0634 0.1712 0.2461
C30 -0.0629 -0.2477 -0.0201
Cl31 0.0664 0.4257 0.1831
H32 -0.1463 0.3616 0.1062
H33 -0.2447 -0.2388 0.1887

Bonds of each atom but hydrogen, with their lengths:
C1: H3 0.1085, C26 0.1510, Cl31 0.1787, H32 0.1085
C2: H5 0.1089, H8 0.1089, C12 0.1513, H33 0.1089
C11: H6 0.1080, C13 0.1389, C16 0.1393
C12: C2 0.1513, H7 0.1090, O21 0.1446, C30 0.1518
C13: C11 0.1389, C14 0.1394, H28 0.1081
C14: C13 0.1394, C15 0.1394, H25 0.1082
C15: C14 0.1394, C19 0.1508, C27 0.1396
C16: C11 0.1393, H17 0.1082, C27 0.1390
C18: O21 0.1338, O24 0.1207, C26 0.1506
C19: H9 0.1092, C15 0.1508, H22 0.1091, C30 0.1531
O21: C12 0.1446, C18 0.1338
O24: C18 0.1207
C26: C1 0.1510, C18 0.1506, H20 0.1090, H29 0.1091
C27: C15 0.1396, C16 0.1390, H23 0.1083
C30: H4 0.1091, H10 0.1093, C12 0.1518, C19 0.1531
Cl31: C1 0.1787

Double bond: C18=O24
Aromatic bonds: C11:C13, C11:C16, C13:C14, C14:C15, C15:C27, C16:C27

SMILES: C[C@H](CCc1ccccc1)OC(=O)CCCl

Atoms in the order of the SMILES: C2, C12, C30, C19, C15, C14, C13, C11, C16, C27, O21, C18, O24, C26, C1, Cl31


atom x y z
H1 -0.1348 -0.2385 0.2384
H2 -0.2404 0.1223 0.2385
H3 0.0529 0.1371 -0.4043
H4 0.2308 -0.0064 0.1066
H5 0.0888 -0.2298 0.2331
C6 0.2454 -0.1151 -0.1251
H7 0.1488 -0.0812 0.3119
H8 -0.1429 0.2472 0.1597
C9 -0.1392 0.1072 -0.0701
C10 0.0412 0.1992 -0.1992
O11 -0.2159 0.0916 0.0422
H12 0.2862 -0.1997 -0.1795
C13 0.1022 -0.1226 0.2229
C14 -0.1631 0.1404 0.1641
H15 -0.1402 -0.1816 0.0710
C16 -0.0008 0.1285 -0.3109
O17 0.0949 -0.2624 -0.0119
H18 -0.2358 -0.1002 0.1967
C19 -0.1420 -0.1502 0.1752
H20 0.1280 0.2633 -0.2051
C21 -0.0267 0.1888 -0.0778
O22 0.0664 0.1397 0.2306
H23 0.3254 -0.0466 -0.0978
C24 -0.1819 0.0353 -0.1818
H25 -0.2690 -0.0280 -0.1726
H26 -0.1463 -0.0100 -0.3874
C27 -0.0326 0.0722 0.2042
C28 0.1695 -0.1662 -0.0057
N29 -0.0296 -0.0628 0.2062
N30 0.1892 -0.0979 0.1110
C31 -0.1128 0.0462 -0.3013
H32 0.0091 0.2431 0.0083
H33 0.1751 -0.0631 -0.1901

Bonds of each atom but hydrogen, with their lengths:
C6: H12 0.1085, H23 0.1088, C28 0.1504, H33 0.1090
C9: O11 0.1369, C21 0.1392, C24 0.1395
C10: C16 0.1387, H20 0.1081, C21 0.1395
O11: C9 0.1369, C14 0.1415
C13: H5 0.1085, H7 0.1087, N29 0.1457, N30 0.1439
C14: H2 0.1088, H8 0.1088, O11 0.1415, C27 0.1526
C16: H3 0.1081, C10 0.1387, C31 0.1393
O17: C28 0.1219
C19: H1 0.1088, H15 0.1088, H18 0.1084, N29 0.1457
C21: C9 0.1392, C10 0.1395, H32 0.1079
O22: C27 0.1227
C24: C9 0.1395, H25 0.1081, C31 0.1385
C27: C14 0.1526, O22 0.1227, N29 0.1350
C28: C6 0.1504, O17 0.1219, N30 0.1366
N29: C13 0.1457, C19 0.1457, C27 0.1350
N30: H4 0.1006, C13 0.1439, C28 0.1366
C31: C16 0.1393, C24 0.1385, H26 0.1081

Double bonds: O17=C28, O22=C27
Aromatic bonds: C9:C21, C9:C24, C10:C16, C10:C21, C16:C31, C24:C31

SMILES: CC(=O)NCN(C)C(=O)COc1ccccc1

Atoms in the order of the SMILES: C6, C28, O17, N30, C13, N29, C19, C27, O22, C14, O11, C9, C24, C31, C16, C10, C21